**Enthalpies of homolysis of COC(=O)c1cccc(S(=O)(=O)NCC=O)c1 (computed, isolated molecules, 298.15 K, machine-learned potential, ±3 kJ/mol)**

bond: radicals formed | enthalpy of homolysis (kJ/mol)
- C-H: COC(=O)c1[c]c(S(=O)(=O)NCC=O)ccc1 + hydrogen atom ([H]) | 480
- C-H: COC(=O)c1cc[c]c(S(=O)(=O)NCC=O)c1 + hydrogen atom ([H]) | 479
- C-H: COC(=O)c1[c]ccc(S(=O)(=O)NCC=O)c1 + hydrogen atom ([H]) | 478
- C-H: COC(=O)c1c[c]cc(S(=O)(=O)NCC=O)c1 + hydrogen atom ([H]) | 475
- C-C: CO[C]=O + O=CCNS(=O)(=O)c1c[c]ccc1 | 451
- N-H: COC(=O)c1cccc(S(=O)(=O)[N]CC=O)c1 + hydrogen atom ([H]) | 439
- C-O: methoxy radical (C[O]) + O=[C]c1cccc(S(=O)(=O)NCC=O)c1 | 426
- C-H: [CH2]OC(=O)c1cccc(S(=O)(=O)NCC=O)c1 + hydrogen atom ([H]) | 416
- C-H: COC(=O)c1cccc(S(=O)(=O)NC[C]=O)c1 + hydrogen atom ([H]) | 378
- C-O: methyl radical ([CH3]) + [O]C(=O)c1cccc(S(=O)(=O)NCC=O)c1 | 371
- C-S: COC(=O)c1c[c]ccc1 + O=CCN[S](=O)=O | 357
- C-N: COC(=O)c1cccc(S([NH])(=O)=O)c1 + [CH2]C=O | 345
- C-H: COC(=O)c1cccc(S(=O)(=O)N[CH]C=O)c1 + hydrogen atom ([H]) | 339
- C-C: [CH2]NS(=O)(=O)c1cccc(C(=O)OC)c1 + formyl radical ([CH]=O) | 329
- N-S: COC(=O)c1cccc([S](=O)=O)c1 + [NH]CC=O | 312